**Computed electron affinities of radicals (gas phase, 298.15 K, from a machine-learned potential, ±1.9 kJ/mol)**

radical,anion,electron affinity (kJ/mol)
C#CCCOC([CH2])=O,C#CCCOC([CH2-])=O,186
CSCC(C)[CH]C(=O)O,CSCC(C)[CH-]C(=O)O,194
CSCNC[S],CSCNC[S-],210
FCC1=CN=C[N]1,FCc1cnc[n-]1,278
CN=CC([NH])=O,CN=CC([NH-])=O,283
[C]#CCCOC(C)=O,[C-]#CCCOC(C)=O,298